**Reaction energies, computed (isolated molecules, 298.15 K, machine-learned potential, ±0.8 kcal/mol)**

reaction: type; ΔH (kcal/mol); ΔG (kcal/mol)
COC(=O)C1CCC(=O)C(F)C1 + methanol, CO = COC(=O)C1CCC(O)(OC)C(F)C1: addition of methanol to the carbonyl group; -13.2; 0.4
COC(=O)C1CCC(=O)C(F)C1 + hydrogen cyanide, C#N = COC(=O)C1CCC(O)(C#N)C(F)C1: addition of hydrogen cyanide to the carbonyl group; -14.9; -3.2
COC(=O)C1CCC(=O)C(F)C1 + methylamine, CN = CN=C1CCC(C(=O)OC)CC1F + water, O: imine formation with methylamine; -2.7; -1.1
COC(=O)C1CCC(=O)C(F)C1 + methane, C = CC1CCC(=O)C(F)C1 + methyl formate, COC=O: exchange of groups with methane; 8.1; 6.2
CCC(O)Cc1ccccc1 + chlorine, ClCl = CCC(O)Cc1cccc(Cl)c1 + hydrogen chloride, Cl: chlorination of the aromatic ring; -29.4; -28.7
CCC(O)Cc1ccccc1 = CC=CCc1ccccc1 + water, O: loss of water; 11.6; 0.1
CCC(O)Cc1ccccc1 = CCC=Cc1ccccc1 + water, O: loss of water; 9.7; -1.8
CCC(O)Cc1ccccc1 + chlorine, ClCl = CCC(O)Cc1ccccc1Cl + hydrogen chloride, Cl: chlorination of the aromatic ring; -29.3; -28.5
O=[N+]([O-])c1cnc(Br)nc1 + 3 hydrogen, [H][H] = Nc1cnc(Br)nc1 + 2 water, O: reduction of the nitro group with hydrogen; -114.2; -111.3
O=[N+]([O-])c1cnc(Br)nc1 + nitric acid, O[N+](=O)[O-] = O=[N+]([O-])c1cnc(Br)nc1[N+](=O)[O-] + water, O: nitration of the aromatic ring with nitric acid; -16.8; -15.7
O=[N+]([O-])c1cnc(Br)nc1 + chlorine, ClCl = O=[N+]([O-])c1cnc(Br)nc1Cl + hydrogen chloride, Cl: chlorination of the aromatic ring; -24.1; -23.9
O=[N+]([O-])c1cnc(Br)nc1 + hydrogen chloride, Cl = O=[N+]([O-])c1cnc(Cl)nc1 + hydrogen bromide, Br: exchange of bromine for chlorine; 0.1; 0.1
COc1nc2ccc(C(F)(F)F)cc2[nH]1 + chlorine, ClCl = FC(F)(F)c1ccc2nc(OCCl)[nH]c2c1 + hydrogen chloride, Cl: chlorination of a saturated carbon; -27.9; -27.0
COc1nc2ccc(C(F)(F)F)cc2[nH]1 + chlorine, ClCl = COc1nc2cc(Cl)c(C(F)(F)F)cc2[nH]1 + hydrogen chloride, Cl: chlorination of the aromatic ring; -25.6; -24.9
COc1nc2ccc(C(F)(F)F)cc2[nH]1 + methane, C = COc1nc2ccc(C)cc2[nH]1 + fluoroform, FC(F)F: exchange of groups with methane; 6.8; 4.2
COc1nc2ccc(C(F)(F)F)cc2[nH]1 + chlorine, ClCl = COc1nc2c(Cl)cc(C(F)(F)F)cc2[nH]1 + hydrogen chloride, Cl: chlorination of the aromatic ring; -27.7; -27.2
CC(C)c1cccc(N(C)C)c1C(C)C + chlorine, ClCl = CC(C)c1cccc(N(C)C)c1C(C)(C)Cl + hydrogen chloride, Cl: chlorination of a saturated carbon; -23.2; -21.9
CC(C)c1cccc(N(C)C)c1C(C)C + nitric acid, O[N+](=O)[O-] = CC(C)c1c(N(C)C)ccc([N+](=O)[O-])c1C(C)C + water, O: nitration of the aromatic ring with nitric acid; -25.2; -23.8
CC(C)c1cccc(N(C)C)c1C(C)C + chlorine, ClCl = CC(C)c1c(Cl)ccc(N(C)C)c1C(C)C + hydrogen chloride, Cl: chlorination of the aromatic ring; -26.2; -25.5
CC(C)c1cccc(N(C)C)c1C(C)C + nitric acid, O[N+](=O)[O-] = CC(C)c1cc([N+](=O)[O-])cc(N(C)C)c1C(C)C + water, O: nitration of the aromatic ring with nitric acid; -32.5; -31.0